Geometry, computed (isolated molecules, Å, at the energy minimum):

46
C16H25N3O2
H 0.667 3.668 2.414
C -0.103 -1.191 -3.516
H 0.027 -3.564 -2.044
O -0.627 0.574 0.638
H 0.942 -1.516 0.563
C -0.016 2.990 2.896
H -1.686 -3.762 -1.756
H -0.021 -1.181 -4.604
N -1.632 2.438 4.400
H 0.859 -1.556 -3.154
H -1.683 -1.743 -0.288
C -1.747 -0.043 3.624
H -0.878 4.325 4.300
C 0.113 0.134 -0.496
H -1.761 -0.038 -1.483
C -0.329 0.257 -3.073
H -1.060 1.548 -1.525
C 0.451 -1.356 -0.392
C -0.823 0.488 -1.650
C -0.622 -0.679 2.767
C -1.294 1.380 3.679
H 1.138 1.851 -1.084
H 0.148 -1.077 3.430
C 0.018 0.449 1.913
C -0.297 1.654 2.735
H -0.977 -1.490 2.136
H 3.122 2.814 -0.627
H -0.678 -3.057 0.248
H -1.831 -0.510 4.603
C 2.594 0.739 -0.249
H 1.206 -1.604 -1.136
H -2.151 -1.638 -2.967
O 2.964 -0.233 0.385
H -2.716 -0.119 3.131
N -0.835 3.409 3.895
H -1.084 0.693 -3.732
H 0.587 0.827 -3.247
H 4.439 1.772 -0.042
C -1.207 -2.174 -3.102
H -1.378 -2.872 -3.923
N 1.313 0.953 -0.665
C 3.563 1.820 -0.680
H 3.867 1.636 -1.710
H 1.083 0.278 1.768
C -0.899 -3.011 -1.860
C -0.764 -2.286 -0.521

Structure: CC(=O)NC1(O[C@@H]2CCc3n[nH]cc32)CCCCCCC1

11
C2H3BrN2O3
Br 0.540 1.633 -2.233
H -1.647 0.749 -0.579
C -0.813 0.329 -0.025
N -0.966 -1.165 -0.131
O -1.821 -1.659 0.581
H -0.903 0.560 1.031
N 1.617 0.642 0.030
O -0.266 -1.756 -0.932
C 0.502 0.782 -0.566
O 1.431 -0.027 1.241
H 2.326 -0.090 1.582

Structure: O=[N+]([O-])C/C(Br)=N\O

27
C9H10N6OS
H -0.322 -0.193 0.975
N -3.446 2.287 -0.390
C 1.192 -1.317 -0.582
C 0.321 -3.959 -0.704
C -0.553 -2.922 -1.013
C -1.687 3.429 0.008
H 2.318 -4.474 -0.104
N 1.648 0.024 -0.532
N 0.113 0.709 1.074
C 1.633 -3.672 -0.343
C -0.117 -1.603 -0.971
H -0.781 -0.796 -1.253
S -0.511 4.710 0.038
C -0.670 1.754 1.655
H -1.208 1.360 2.511
N -2.802 3.442 -0.696
H 2.496 0.270 -1.012
C 1.135 1.040 0.220
H 0.547 3.877 0.098
H 3.078 -2.121 0.036
C 2.067 -2.354 -0.269
N -2.771 1.587 0.453
H -1.569 -3.137 -1.308
N -1.659 2.295 0.739
O 1.589 2.176 0.158
H -0.017 -4.984 -0.749
H -0.024 2.571 1.959

Structure: O=C(NCn1nnnc1S)Nc1ccccc1

30
C10H15N3OS
H -0.506 0.369 0.957
C -0.364 2.238 2.578
N 0.163 2.701 1.402
H 1.620 -1.247 -0.257
H 2.208 0.182 -1.108
C 1.648 -1.467 -2.403
H -1.568 -2.752 -2.422
C 0.073 -0.022 -1.086
H -1.431 2.137 5.890
H -1.719 -0.021 4.385
C 0.341 2.034 0.174
H 2.647 -1.903 -2.426
C -1.155 2.010 4.859
O 0.878 2.639 -0.737
H -0.986 -1.340 -3.284
N -0.844 1.042 2.773
H -0.901 -1.744 -0.260
C -0.990 -1.110 -1.149
H 0.519 3.640 1.373
C -0.815 -1.964 -2.401
H 0.700 -3.139 -3.394
H -1.981 -0.655 -1.126
C -1.292 0.917 4.071
N -0.119 0.774 0.113
H 1.564 -0.822 -3.282
H -0.049 0.651 -1.937
C 1.474 -0.623 -1.145
H 0.728 -3.254 -1.642
C 0.587 -2.560 -2.477
S -0.427 3.289 3.961

Structure: O=C(Nc1nccs1)NC1CCCCC1